Conformers, calculated (gas phase, atoms numbered as in the SMILES, hydrogens last, ±0.4 kJ/mol)

CN(C)c1ccc(C#N)cc1Br

conformer: shape, energy above the lowest (kJ/mol)
- 1: C1-N2-C4-C5 19°, 0.00
- 2: C1-N2-C4-C5 112°, 16.74

CN(C)c1ccc(C=O)c(F)c1

- 1: C1-N2-C4-C5 169°; C6-C7-C8-O9 0°, 0.00
- 2: C1-N2-C4-C5 -12°; C6-C7-C8-O9 180°, 9.92

CN(C)c1ccc(CN)cc1C1CC1

- 1: C1-N2-C4-C5 14°; C6-C7-C8-N9 101°; C7-C8-N9-H25 59°; C10-C11-C12-C13 -122°, 0.00
- 2: C1-N2-C4-C5 115°; C6-C7-C8-N9 85°; C7-C8-N9-H25 57°; C10-C11-C12-C13 51°, 0.16
- 3: C1-N2-C4-C5 -14°; C6-C7-C8-N9 -128°; C7-C8-N9-H25 63°; C10-C11-C12-C13 122°, 0.77
- 4: C1-N2-C4-C5 15°; C6-C7-C8-N9 54°; C7-C8-N9-H25 62°; C10-C11-C12-C13 -52°, 1.01
- 5: C1-N2-C4-C5 -61°; C6-C7-C8-N9 48°; C7-C8-N9-H25 -178°; C10-C11-C12-C13 -35°, 3.22

COC(=O)c1cc(C(F)(F)F)ccc1C(F)(F)F

- 1: C1-O2-C3-O4 5°; O2-C3-C5-C6 -135°; C6-C7-C8-F9 153°; C13-C14-C15-F16 -139°, 0.00
- 2: C1-O2-C3-O4 5°; O2-C3-C5-C6 -135°; C6-C7-C8-F9 18°; C13-C14-C15-F16 99°, 0.02
- 3: C1-O2-C3-O4 0°; O2-C3-C5-C6 -39°; C6-C7-C8-F9 83°; C13-C14-C15-F16 17°, 1.90